Distorted molecules: calculated forces (eV/Å, ±0.009) and positions (Å); atoms in the order of the SMILES, hydrogens last

CP(C)/C=C\C(=O)OCCO

Energy above the relaxed shape: 1.56 eV

| atom | Fx (eV/Å) | Fy (eV/Å) | Fz (eV/Å) | x (Å) | y (Å) | z (Å) |
| --- | --- | --- | --- | --- | --- | --- |
| C1 | 0.31 | 1.17 | 0.22 | -1.12 | -2.89 | 1.09 |
| P2 | 0.69 | 0.07 | -0.96 | -0.44 | -1.25 | 0.61 |
| C3 | 1.82 | 2.43 | 1.81 | 0.64 | -1.79 | -0.82 |
| C4 | -1.63 | 1.33 | -0.71 | -1.81 | -0.64 | -0.41 |
| C5 | 7.09 | -4.38 | 4.33 | -2.09 | 0.59 | -0.97 |
| C6 | 3.74 | 7.29 | 0.45 | -1.17 | 1.64 | -0.86 |
| O7 | -0.18 | -4.03 | 0.24 | -1.41 | 2.88 | -1.04 |
| O8 | -1.93 | -1.85 | -0.63 | 0.15 | 1.36 | -0.46 |
| C9 | -0.69 | -0.45 | -0.18 | 1.04 | 2.42 | -0.12 |
| C10 | 0.36 | -1.55 | 2.06 | 2.20 | 1.82 | 0.56 |
| O11 | 0.39 | 0.12 | 0.54 | 1.72 | 1.22 | 1.78 |
| H12 | 0.37 | -0.30 | 0.51 | -0.31 | -3.45 | 1.52 |
| H13 | -0.24 | -0.29 | 0.22 | -1.90 | -2.71 | 1.81 |
| H14 | -0.73 | -0.75 | -0.98 | -1.44 | -3.39 | 0.23 |
| H15 | -0.19 | -0.93 | 0.65 | 1.00 | -0.86 | -1.34 |
| H16 | -0.20 | 0.36 | -0.08 | 1.50 | -2.36 | -0.43 |
| H17 | -1.59 | -1.62 | -1.74 | 0.17 | -2.37 | -1.51 |
| H18 | -0.05 | -0.70 | 0.18 | -2.68 | -1.26 | -0.53 |
| H19 | -6.85 | 1.58 | -3.52 | -2.87 | 0.86 | -1.40 |
| H20 | -0.08 | 0.62 | 0.72 | 0.49 | 3.12 | 0.46 |
| H21 | 0.37 | 1.00 | -1.81 | 1.37 | 2.89 | -0.99 |
| H22 | -0.59 | -0.10 | -0.45 | 2.96 | 2.54 | 0.90 |
| H23 | -0.44 | 0.65 | -0.36 | 2.73 | 1.01 | 0.01 |
| H24 | 0.24 | 0.33 | -0.52 | 1.07 | 0.52 | 1.65 |

CN(C)CC(=O)/N=C\[N+](=O)[O-]

Energy above the relaxed shape: 4.72 eV

| atom | Fx (eV/Å) | Fy (eV/Å) | Fz (eV/Å) | x (Å) | y (Å) | z (Å) |
| --- | --- | --- | --- | --- | --- | --- |
| C1 | 10.41 | 7.13 | 2.52 | 0.16 | -1.65 | -1.37 |
| N2 | 0.24 | 4.99 | 4.80 | -0.17 | -0.85 | -0.28 |
| C3 | 0.73 | -1.33 | -0.71 | -0.79 | -1.48 | 0.86 |
| C4 | -3.99 | -0.50 | -4.54 | -0.96 | 0.31 | -0.53 |
| C5 | 7.54 | -5.06 | 5.49 | -1.05 | 1.63 | 0.12 |
| O6 | -4.71 | 7.03 | -4.07 | -1.33 | 2.68 | -0.13 |
| N7 | 3.38 | -2.74 | -0.43 | -0.18 | 1.72 | 1.41 |
| C8 | -1.99 | -0.63 | 3.24 | 1.11 | 1.50 | 1.37 |
| N9 | -7.07 | 2.63 | -0.50 | 2.07 | 1.38 | 0.20 |
| O10 | 3.23 | -1.45 | 0.78 | 1.43 | 1.85 | -0.82 |
| O11 | 2.88 | -0.83 | -0.89 | 3.15 | 1.01 | 0.43 |
| H12 | 1.10 | -1.75 | -0.37 | 0.82 | -2.31 | -0.90 |
| H13 | -9.62 | -4.95 | -5.35 | -0.61 | -1.97 | -1.69 |
| H14 | -1.42 | -2.50 | 0.78 | 0.77 | -0.86 | -2.04 |
| H15 | 0.39 | 0.24 | -0.10 | -1.13 | -0.83 | 1.66 |
| H16 | -2.33 | -1.20 | 0.24 | -1.59 | -1.91 | 0.36 |
| H17 | 0.32 | 0.04 | 0.49 | -0.18 | -2.31 | 1.21 |
| H18 | 2.42 | -0.12 | -0.05 | -2.19 | 0.09 | -0.61 |
| H19 | -0.48 | -0.03 | 0.73 | -0.70 | 0.61 | -1.58 |
| H20 | -1.03 | 1.00 | -2.09 | 1.70 | 1.25 | 2.37 |